# Heats of reaction, calculated (isolated molecules, 298.15 K, ±0.7 kcal/mol)

reaction: type, heat of reaction (kcal/mol)
CCCCCC(C)(C)C + O=CO = CC(C)(C)CCCCC(=O)O + C: reverse of the exchange of groups with methane, -10.3
CCCCC(C)(C)C + O=C=O = CC(C)(C)CCCCC(=O)O: reverse of the loss of carbon dioxide, 6.2